Distorted molecules, computed positions (nm) and forces (kJ/mol/nm, ±9). Atoms in the order of the SMILES, hydrogens last

C=CO[C@H](/C=C/CC)c1ccc(OC)cc1

Energy above the relaxed shape: 53.5 kJ/mol

atom x y z Fx Fy Fz
C1 0.2349 -0.1826 0.2542 -2281 509 -431
C2 0.1110 -0.2365 0.2427 1365 -1013 509
O3 -0.0023 -0.1775 0.2008 -843 -560 308
C4 -0.0056 -0.0371 0.1811 3300 418 752
C5 -0.1421 0.0089 0.1888 -1740 327 -1037
C6 -0.2056 0.0784 0.0925 976 82 208
C7 -0.3476 0.1213 0.1027 -371 626 594
C8 -0.4301 0.0648 -0.0105 430 441 -750
C9 0.0694 -0.0021 0.0543 -176 -52 -806
C10 0.1409 0.1152 0.0410 144 -354 -497
C11 0.2022 0.1501 -0.0792 -301 -12 101
C12 0.1888 0.0697 -0.1906 -44 -1322 -1055
O13 0.2504 0.1100 -0.3075 -187 999 1647
C14 0.2391 0.0316 -0.4205 -809 -2796 945
C15 0.1180 -0.0540 -0.1807 918 1715 -314
C16 0.0613 -0.0834 -0.0596 -790 -725 719
H17 0.3130 -0.2420 0.2871 1172 -1054 588
H18 0.2559 -0.0795 0.2345 25 268 -209
H19 0.0963 -0.3459 0.2705 -54 1573 -570
H20 0.0534 0.0105 0.2675 -646 -532 -880
H21 -0.1962 -0.0255 0.2748 -235 32 380
H22 -0.1467 0.1084 0.0031 -572 -205 557
H23 -0.3890 0.0900 0.2007 212 93 -480
H24 -0.3558 0.2322 0.1006 187 -537 0
H25 -0.5329 0.0964 -0.0065 -337 279 -70
H26 -0.4294 -0.0412 -0.0086 1 -1050 161
H27 -0.3855 0.0914 -0.1080 -320 129 361
H28 0.1505 0.1788 0.1249 130 670 696
H29 0.2570 0.2413 -0.0877 278 401 -45
H30 0.2857 -0.0709 -0.3998 -510 1120 -478
H31 0.1323 0.0137 -0.4479 717 257 -53
H32 0.2937 0.0806 -0.4953 501 554 -1101
H33 0.1085 -0.1184 -0.2667 -67 -97 121
H34 0.0045 -0.1747 -0.0529 -72 -183 130

N#Cc1ccc(CSSCF)cc1

Energy above the relaxed shape: 42.9 kJ/mol

atom x y z Fx Fy Fz
N1 -0.2986 0.4302 -0.0382 2163 -2620 -115
C2 -0.2216 0.3391 -0.0430 -2310 2936 62
C3 -0.1282 0.2323 -0.0504 656 130 136
C4 -0.1714 0.1011 -0.0540 -2572 1084 44
C5 -0.0841 -0.0001 -0.0602 2155 -2111 -393
C6 0.0562 0.0234 -0.0667 -1163 329 569
C7 0.1496 -0.0909 -0.0718 1361 1404 678
S8 0.2293 -0.1244 0.0923 -230 -127 -274
S9 0.0689 -0.1651 0.2104 261 1254 541
C10 0.0330 -0.3298 0.1761 -2040 -1152 -340
F11 -0.0358 -0.3420 0.0522 220 10 494
C12 0.1014 0.1554 -0.0567 -1620 -1218 -352
C13 0.0088 0.2566 -0.0509 587 2594 -63
H14 -0.2804 0.0854 -0.0541 629 -170 63
H15 -0.1188 -0.1038 -0.0639 108 397 25
H16 0.1035 -0.1783 -0.1044 -646 -1444 -581
H17 0.2363 -0.0652 -0.1337 -136 -235 4
H18 0.1177 -0.3920 0.1672 1047 -523 -22
H19 -0.0357 -0.3707 0.2550 559 528 -612
H20 0.2030 0.1766 -0.0597 1601 356 17
H21 0.0465 0.3637 -0.0513 -628 -1422 119

CO/C(CCc1ccccc1)=N/CC(F)F

Energy above the relaxed shape: 224.3 kJ/mol

atom x y z Fx Fy Fz
C1 0.0619 0.3544 0.0139 -4069 2822 -673
O2 -0.0365 0.2713 -0.0590 3085 -712 1262
C3 0.0200 0.1427 -0.0751 -8862 2216 -3484
C4 -0.0931 0.0671 -0.1518 1062 -568 523
C5 -0.2119 0.0273 -0.0595 3283 -2965 -176
C6 -0.1558 -0.0749 0.0454 -1037 2024 173
C7 -0.1480 -0.2095 0.0202 -651 -1657 -575
C8 -0.1027 -0.3039 0.1112 1626 3104 2445
C9 -0.0470 -0.2469 0.2373 -440 -4747 -2211
C10 -0.0470 -0.1147 0.2551 -102 1289 2928
C11 -0.1111 -0.0296 0.1692 239 2111 -1165
N12 0.1239 0.1083 -0.0319 6490 -866 1500
C13 0.1782 -0.0207 -0.0612 -5399 -2844 5253
C14 0.2734 -0.0348 -0.1596 3586 2125 -3778
F15 0.2152 -0.0066 -0.2863 765 -577 1185
F16 0.3259 -0.1593 -0.1622 -255 350 -178
H17 0.0000 0.4533 0.0257 1315 -1535 -300
H18 0.1502 0.3753 -0.0399 831 -169 -652
H19 0.0786 0.3224 0.1121 410 -931 1126
H20 -0.1332 0.1336 -0.2263 190 215 -444
H21 -0.0477 -0.0232 -0.1993 -668 700 185
H22 -0.2524 0.1085 -0.0142 -970 2309 1371
H23 -0.2842 -0.0153 -0.1240 -810 -703 -404
H24 -0.1917 -0.2443 -0.0716 76 -176 -433
H25 -0.0892 -0.4057 0.0885 -238 -998 -178
H26 -0.0070 -0.3214 0.3114 -336 1082 -710
H27 -0.0160 -0.0794 0.3558 33 43 -918
H28 -0.1118 0.0801 0.1912 -157 -1039 -161
H29 0.0870 -0.0979 -0.0800 2150 1321 291
H30 0.2229 -0.0545 0.0378 -305 81 -1225
H31 0.3560 0.0441 -0.1445 -844 -1305 -578

FC(F)(F)c1ccc([C@H]2N[C@@H]2S)cc1

Energy above the relaxed shape: 23.3 kJ/mol

atom x y z Fx Fy Fz
F1 0.3135 0.1963 0.2515 226 -345 912
C2 0.2548 0.2371 0.1402 -825 707 672
F3 0.3515 0.2604 0.0560 928 111 -1287
F4 0.1989 0.3574 0.1677 -132 -377 -77
C5 0.1557 0.1363 0.0918 445 139 39
C6 0.2055 0.0114 0.0555 -2751 -856 -847
C7 0.1136 -0.0863 0.0083 38 2176 924
C8 -0.0226 -0.0548 0.0030 -80 -1413 -607
C9 -0.1192 -0.1578 -0.0499 724 -279 647
N10 -0.2627 -0.1335 -0.0308 -270 -352 299
C11 -0.2060 -0.1314 -0.1649 -391 -507 -66
S12 -0.2351 -0.2650 -0.2772 657 -446 14
C13 -0.0677 0.0681 0.0414 -974 1646 331
C14 0.0210 0.1667 0.0863 -209 -811 -300
H15 0.3062 -0.0135 0.0566 1643 -118 198
H16 0.1447 -0.1818 -0.0214 551 -1095 -332
H17 -0.0859 -0.2615 -0.0412 -31 284 44
H18 -0.3113 -0.2226 -0.0133 344 534 -216
H19 -0.2011 -0.0357 -0.2094 -33 852 -343
H20 -0.3560 -0.2295 -0.3144 -597 231 -153
H21 -0.1755 0.0927 0.0356 753 -348 66
H22 -0.0156 0.2630 0.1156 -16 266 83

C/N=C(/CNC(C)=O)c1ccc(OC)cc1

Energy above the relaxed shape: 162.4 kJ/mol

atom x y z Fx Fy Fz
C1 -0.0195 0.2912 -0.0675 17 11 -15
N2 0.0231 0.1721 -0.1388 -1 31 -17
C3 0.0146 0.0571 -0.0849 3 -56 41
C4 0.0643 -0.0620 -0.1629 195 103 142
N5 0.1211 -0.0208 -0.2880 -85 -102 1007
C6 0.1813 -0.1096 -0.3702 -2272 85 1134
C7 0.2055 -0.0455 -0.4966 6830 -2550 -697
O8 0.1896 -0.2284 -0.3426 427 111 -240
C9 -0.0431 0.0252 0.0486 3 15 1
C10 0.0315 -0.0432 0.1440 8 8 -40
C11 -0.0219 -0.0745 0.2688 25 -13 12
C12 -0.1531 -0.0387 0.2981 -40 22 -16
O13 -0.2153 -0.0646 0.4157 4 -16 25
C14 -0.1405 -0.1333 0.5143 1 19 -5
C15 -0.2298 0.0286 0.2026 10 -12 33
C16 -0.1749 0.0605 0.0798 -4 -3 -11
H17 0.0552 0.3687 -0.0837 -9 -6 -3
H18 -0.1130 0.3269 -0.1106 -3 5 1
H19 -0.0334 0.2766 0.0396 -4 -7 20
H20 -0.0188 -0.1315 -0.1780 -10 -13 -41
H21 0.1381 -0.1170 -0.1038 -32 14 22
H22 0.1152 0.0775 -0.3088 -67 -13 -10
H23 0.1872 -0.1010 -0.5822 -1140 -722 -1459
H24 0.3428 -0.0779 -0.5041 -3185 767 141
H25 0.2249 0.0548 -0.5061 -651 2328 -24
H26 0.1335 -0.0718 0.1222 -17 3 5
H27 0.0393 -0.1265 0.3408 -2 -2 4
H28 -0.1096 -0.2318 0.4789 -1 -12 -6
H29 -0.2065 -0.1445 0.5996 -5 1 -3
H30 -0.0524 -0.0761 0.5438 -2 1 1
H31 -0.3317 0.0547 0.2271 2 0 -6
H32 -0.2351 0.1123 0.0064 5 0 2

C=C[C@H](CO)C[C@H](C=C)[C@H]1CO1

Energy above the relaxed shape: 32.4 kJ/mol

atom x y z Fx Fy Fz
C1 0.0352 0.3546 0.0860 7 -19 -11
C2 0.0732 0.2607 -0.0005 -16 27 20
C3 0.0747 0.1134 0.0281 21 -13 -12
C4 0.2201 0.0657 0.0238 -19 0 -25
O5 0.2385 -0.0712 0.0547 -3 10 -9
C6 -0.0177 0.0424 -0.0720 -14 33 110
C7 -0.0414 -0.1066 -0.0487 949 -277 -872
C8 -0.1372 -0.1680 -0.1473 -18 -53 107
C9 -0.2037 -0.1044 -0.2437 11 12 0
C10 -0.0859 -0.1385 0.0873 -4658 3128 898
C11 -0.0665 -0.2583 0.1597 606 -1540 371
O12 -0.0004 -0.1369 0.1982 1068 -107 330
H13 0.0018 0.3287 0.1856 1 -1 -4
H14 0.0365 0.4593 0.0596 -1 2 1
H15 0.1062 0.2903 -0.0997 1 -1 -7
H16 0.0369 0.0984 0.1296 -13 1 9
H17 0.2785 0.1284 0.0919 5 -3 7
H18 0.2600 0.0804 -0.0768 4 -2 10
H19 0.1784 -0.0938 0.1267 22 -3 34
H20 -0.1143 0.0938 -0.0699 -6 -19 20
H21 0.0227 0.0564 -0.1727 -12 -40 22
H22 0.0538 -0.1596 -0.0566 179 46 -393
H23 -0.1521 -0.2749 -0.1360 -5 -3 -5
H24 -0.2702 -0.1585 -0.3094 9 -6 2
H25 -0.1935 0.0017 -0.2607 1 12 5
H26 -0.1867 -0.0809 0.1155 1877 -1122 -698
H27 -0.1358 -0.2967 0.2332 -143 85 -158
H28 -0.0021 -0.3311 0.1118 146 -148 247